# Computed heats of reaction (gas phase, 298.15 K, machine-learned potential, ±0.7 kcal/mol)

reaction: ΔH (kcal/mol), Gibbs energy of reaction (kcal/mol)
C=CC(O)OC(=O)CC=O + Br → CC(Br)C(O)OC(=O)CC=O: -19.6, -8.9
C=CC(O)OC(=O)CC=O + [H][H] → CCC(O)OC(=O)CC=O: -33.1, -24.8
C=CC(O)OC(=O)CCC#N + Cl → N#CCCC(=O)OC(O)CCCl: -17.6, -6.6
C=CC(O)OC(=O)CCC#N + C → C=CC + N#CCCC(=O)OCO: 5.4, 3.3
C=CC(O)OC(=O)CCN + Cl → CC(Cl)C(O)OC(=O)CCN: -17.6, -6.6
C=CC(O)OC(=O)CCN + ClCl → C=CC(O)(Cl)OC(=O)CCN + Cl: -28.3, -27.6
C=CC(O)OC(=O)Cc1ccc([N+](=O)[O-])cc1 + C=CC=C → O=C(Cc1ccc([N+](=O)[O-])cc1)OC(O)C1CC=CCC1: -42.4, -27.2
C=CC(O)OC(=O)Cc1ccc([N+](=O)[O-])cc1 + ClCl → C=CC(O)(Cl)OC(=O)Cc1ccc([N+](=O)[O-])cc1 + Cl: -30.0, -28.7
C=CC(OC(=O)CC#N)C1CC1 + [H][H] → CCC(OC(=O)CC#N)C1CC1: -32.1, -23.5
C=CC(OC(=O)CC#N)C1CC1 + ClCl → C=CC(OC(=O)CC#N)C1CC1Cl + Cl: -27.0, -26.5
C=CC(OC(=O)CC#N)SC + Br → CSC(OC(=O)CC#N)C(C)Br: -18.0, -7.0
C=CC(OC(=O)CC#N)SC + Br → CSC(CCBr)OC(=O)CC#N: -16.4, -5.0